Calculated enthalpies of isomers (isolated molecules, 298.15 K):

C17H30O3S (±1.3 kJ/mol):

| isomer | enthalpy above the lowest of these (kJ/mol) |
| --- | --- |
| CO[C@H]1S[C@](C)(C(C)(C)C)O[C@@H]2CC[C@](C)(C(C)=O)C[C@H]21 | 0.0 |
| CO[C@H]1S[C@](C)(C(C)(C)C)O[C@@H]2CC[C@](C)(C(C)=O)C[C@@H]21 | 4.2 |
| CO[C@H]1S[C@](C)(C(C)(C)C)O[C@H]2CC[C@@](C)(C(C)=O)C[C@H]12 | 13.7 |
| CO[C@H]1S[C@@](C)(C(C)(C)C)O[C@H]2CC[C@@](C)(C(C)=O)C[C@H]12 | 39.1 |

C8H11NO5 (±3 kJ/mol):

| isomer | enthalpy above the lowest of these (kJ/mol) |
| --- | --- |
| CC(=O)N[C@H]1C[C@@H](OC(C)=O)C(=O)O1 | 0.0 |
| CC(=O)NCC(=O)C(=O)CCC(=O)O | 30.1 |
| COC[C@H]1C(=O)NC(=O)[C@@H]1C(=O)OC | 52.7 |
| CC(=O)ON1CC[C@H](C(=O)O)CC1=O | 121.6 |
| O=C(O)c1c[nH]cc1OCCOCO | 160.5 |
| COC(=O)[C@H]1CCC(=O)[C@H]([N+](=O)[O-])C1 | 337.9 |

C5H8O3 (±1.5 kJ/mol):

| isomer | enthalpy above the lowest of these (kJ/mol) |
| --- | --- |
| COC(=O)C/C=C\O | 0.0 |
| CO[C@H]1C=CCOO1 | 323.2 |

C13H25NO (±1 kJ/mol):

| isomer | enthalpy above the lowest of these (kJ/mol) |
| --- | --- |
| CC[C@H]1C[C@H]2CNC[C@H]2CC[C@@H]1CCO | 0.0 |
| CC[C@H]1C[C@H]2CNC[C@@H]2CC[C@H]1CCO | 1.2 |
| CC[C@H]1C[C@@H]2CNC[C@H]2CC[C@H]1CCO | 2.0 |
| CC[C@H]1C[C@H]2CNC[C@@H]2CC[C@@H]1CCO | 4.6 |

C8H10FNO2 (±2 kJ/mol):

| isomer | enthalpy above the lowest of these (kJ/mol) |
| --- | --- |
| NC(O)(O)Cc1ccc(F)cc1 | 0.0 |
| C=CC[C@H]1C(=O)NC(=O)[C@@H]1CF | 7.5 |
| NCC(O)(O)c1ccc(F)cc1 | 20.1 |
| O=C1NC(=O)[C@H](C2CC2)[C@H]1CF | 37.2 |
| O=C(Cc1ccco1)NCCF | 72.5 |
| CN(CF)C(=O)Cc1ccco1 | 96.2 |
| CO[C@](O)(CF)c1ccncc1 | 98.7 |
| C=C[C@H](CF)OC(=O)CCC#N | 113.6 |
| O=CN(CCF)Cc1ccco1 | 117.2 |
| CN(Cc1ccco1)C(=O)CF | 125.2 |
| FCOCOCc1ccncc1 | 132.5 |
| N=C(Cc1ccco1)OCCF | 145.3 |

C14H18N4O3 (±1.3 kJ/mol):

| isomer | enthalpy above the lowest of these (kJ/mol) |
| --- | --- |
| O/N=C/[C@]12CCO[C@H]1N[C@@H]1C[C@H](OCc3ccnnc3)[C@@H]12 | 0.0 |
| O/N=C/[C@]12CCO[C@H]1N[C@H]1C[C@@H](OCc3ccnnc3)[C@H]12 | 6.7 |
| O/N=C/[C@]12CCO[C@@H]1N[C@H]1C[C@@H](OCc3ccnnc3)[C@H]12 | 66.3 |
| O/N=C/[C@]12CCO[C@H]1N[C@H]1C[C@@H](OCc3ccnnc3)[C@@H]12 | 71.8 |

C7H9ClO (±0.8 kJ/mol):

| isomer | enthalpy above the lowest of these (kJ/mol) |
| --- | --- |
| CO/C=C/C=C/C=C\Cl | 0.0 |
| CO/C=C/C=C/C=C/Cl | 2.8 |
| CO/C=C/C=C\C=C/Cl | 5.7 |
| CO/C=C/C=C\C=C\Cl | 7.2 |

C7H12ClN (±0.8 kJ/mol):

| isomer | enthalpy above the lowest of these (kJ/mol) |
| --- | --- |
| C=C[C@H]1CCC[C@H](Cl)N1 | 0.0 |
| C=C[C@H]1CCC[C@@H](Cl)N1 | 13.2 |